Bond strengths of COC(O)(CS(C)(=O)=O)[Si](C)(C)C (computed, isolated molecules, 298.15 K, from a machine-learned potential, ±2 kJ/mol)

bond: radicals formed, bond dissociation enthalpy (kJ/mol)
- C-O: [CH3] (methyl radical) + C[Si](C)(C)C([O])(O)CS(C)(=O)=O, 280.5
- C-S: COC(O)(C[S](=O)=O)[Si](C)(C)C + [CH3] (methyl radical), 285.5
- C-S: [CH2]C(O)(OC)[Si](C)(C)C + C[S](=O)=O, 291.6
- C-O: C[O] (methoxy radical) + C[Si](C)(C)[C](O)CS(C)(=O)=O, 315.0
- C-Si: CO[C](O)CS(C)(=O)=O + C[Si](C)C, 318.0
- C-C: CO[C](O)[Si](C)(C)C + [CH2]S(C)(=O)=O, 354.3
- C-Si: COC(O)(CS(C)(=O)=O)[Si](C)C + [CH3] (methyl radical), 369.8
- C-O: CO[C](CS(C)(=O)=O)[Si](C)(C)C + [OH] (hydroxyl radical), 370.3
- O-H: COC([O])(CS(C)(=O)=O)[Si](C)(C)C + [H] (hydrogen atom), 376.2
- C-H: [CH2]OC(O)(CS(C)(=O)=O)[Si](C)(C)C + [H] (hydrogen atom), 400.0
- C-H: COC(O)([CH]S(C)(=O)=O)[Si](C)(C)C + [H] (hydrogen atom), 403.7
- C-H: [CH2][Si](C)(C)C(O)(CS(C)(=O)=O)OC + [H] (hydrogen atom), 407.4
- C-H: [CH2]S(=O)(=O)CC(O)(OC)[Si](C)(C)C + [H] (hydrogen atom), 438.5